## Computed conformers (gas phase, atoms numbered as in the SMILES, hydrogens last, from a machine-learned potential, ±0.4 kJ/mol)

### CC(C)COC(=O)NCN(C)C

{"conformer": "1", "shape": "C1-C2-C4-O5 178°; C2-C4-O5-C6 -81°; C4-O5-C6-O7 -2°; O5-C6-N8-C9 179°; C6-N8-C9-N10 -97°", "relative_energy_kj_per_mol": 0.0}
{"conformer": "2", "shape": "C1-C2-C4-O5 178°; C2-C4-O5-C6 -83°; C4-O5-C6-O7 -3°; O5-C6-N8-C9 170°; C6-N8-C9-N10 -103°", "relative_energy_kj_per_mol": 2.0}
{"conformer": "3", "shape": "C1-C2-C4-O5 -175°; C2-C4-O5-C6 -174°; C4-O5-C6-O7 1°; O5-C6-N8-C9 -169°; C6-N8-C9-N10 102°", "relative_energy_kj_per_mol": 3.1}
{"conformer": "4", "shape": "C1-C2-C4-O5 -63°; C2-C4-O5-C6 178°; C4-O5-C6-O7 1°; O5-C6-N8-C9 -7°; C6-N8-C9-N10 -96°", "relative_energy_kj_per_mol": 7.6}

### FC(F)[C@H]1CNSC1

{"conformer": "1", "shape": "F1-C2-C4-C5 -61°", "relative_energy_kj_per_mol": 0.0}
{"conformer": "2", "shape": "F1-C2-C4-C5 177°", "relative_energy_kj_per_mol": 2.1}
{"conformer": "3", "shape": "F1-C2-C4-C5 61°", "relative_energy_kj_per_mol": 3.4}